Heats of reaction, computed (isolated molecules, 298.15 K, ±0.02 to 0.05 eV)

{"reaction": "COC(=O)N1CCOC(C=O)C1 + O (water) = COC(=O)N1CCOC(C(O)O)C1", "type": "hydration of the carbonyl group", "reaction_enthalpy_ev": -0.408}
{"reaction": "COC(=O)N1CCOC(C=O)C1 + CN (methylamine) = CN=CC1CN(C(=O)OC)CCO1 + O (water)", "type": "imine formation with methylamine", "reaction_enthalpy_ev": -0.277}
{"reaction": "COC(=O)N1CCOC(C=O)C1 + NO (hydroxylamine) = COC(=O)N1CCOC(C=NO)C1 + O (water)", "type": "oxime formation", "reaction_enthalpy_ev": -0.584}
{"reaction": "COC(=O)N1CCOC(C=O)C1 + C#N (hydrogen cyanide) = COC(=O)N1CCOC(C(O)C#N)C1", "type": "addition of hydrogen cyanide to the carbonyl group", "reaction_enthalpy_ev": -0.683}
{"reaction": "O=C(O)CC(=O)Nc1cccc(C(F)(F)F)c1 + O[N+](=O)[O-] (nitric acid) = O=C(O)CC(=O)Nc1cc([N+](=O)[O-])cc(C(F)(F)F)c1 + O (water)", "type": "nitration of the aromatic ring with nitric acid", "reaction_enthalpy_ev": -1.221}
{"reaction": "O=C(O)CC(=O)Nc1cccc(C(F)(F)F)c1 + C (methane) = Cc1cccc(NC(=O)CC(=O)O)c1 + FC(F)F (fluoroform)", "type": "exchange of groups with methane", "reaction_enthalpy_ev": 0.229}
{"reaction": "O=C(O)CC(=O)Nc1cccc(C(F)(F)F)c1 + O (water) = Nc1cccc(C(F)(F)F)c1 + O=C(O)CC(=O)O (malonic acid)", "type": "hydrolysis of the C(=O)-N bond", "reaction_enthalpy_ev": 0.210}
{"reaction": "O=C(O)CC(=O)Nc1cccc(C(F)(F)F)c1 = CC(=O)Nc1cccc(C(F)(F)F)c1 + O=C=O (carbon dioxide)", "type": "loss of carbon dioxide", "reaction_enthalpy_ev": -0.291}
{"reaction": "CC(C)(C)c1cccc(Cl)c1Br + ClCl (chlorine) = CC(C)(C)c1cc(Cl)cc(Cl)c1Br + Cl (hydrogen chloride)", "type": "chlorination of the aromatic ring", "reaction_enthalpy_ev": -1.245}
{"reaction": "CC(C)(C)c1cccc(Cl)c1Br + ClCl (chlorine) = CC(C)(CCl)c1cccc(Cl)c1Br + Cl (hydrogen chloride)", "type": "chlorination of a saturated carbon", "reaction_enthalpy_ev": -1.245}
{"reaction": "CC(C)(C)c1cccc(Cl)c1Br + ClCl (chlorine) = CC(C)(C)c1c(Cl)ccc(Cl)c1Br + Cl (hydrogen chloride)", "type": "chlorination of the aromatic ring", "reaction_enthalpy_ev": -0.718}
{"reaction": "CC(C)(C)c1cccc(Cl)c1Br + O[N+](=O)[O-] (nitric acid) = CC(C)(C)c1ccc([N+](=O)[O-])c(Cl)c1Br + O (water)", "type": "nitration of the aromatic ring with nitric acid", "reaction_enthalpy_ev": -0.954}
{"reaction": "NC(=O)COC(=O)OCC(N)=O + C (methane) = CCOC(=O)OCC(N)=O + NC=O (formamide)", "type": "exchange of groups with methane", "reaction_enthalpy_ev": 0.295}
{"reaction": "NC(=O)COC(=O)OCC(N)=O + ClCl (chlorine) = NC(=O)COC(=O)OC(Cl)C(N)=O + Cl (hydrogen chloride)", "type": "chlorination of a saturated carbon", "reaction_enthalpy_ev": -1.140}
{"reaction": "NC(=O)COC(=O)OCC(N)=O + O (water) = N (ammonia) + NC(=O)COC(=O)OCC(=O)O", "type": "hydrolysis of the C(=O)-N bond", "reaction_enthalpy_ev": 0.088}
{"reaction": "NC(=O)COC(=O)OCC(N)=O + C (methane) = CC(N)=O (acetamide) + COC(=O)OCC(N)=O", "type": "exchange of groups with methane", "reaction_enthalpy_ev": 0.177}
{"reaction": "CC(=O)NC(C)O + O (water) = CC(=O)O (acetic acid) + CC(N)O", "type": "hydrolysis of the C(=O)-N bond", "reaction_enthalpy_ev": 0.265}
{"reaction": "CC(=O)NC(C)O = CC(=O)NC(C)=O + [H][H] (hydrogen)", "type": "loss of hydrogen from the alcohol", "reaction_enthalpy_ev": 0.418}
{"reaction": "CC(=O)NC(C)O + ClCl (chlorine) = CC(=O)NC(C)(O)Cl + Cl (hydrogen chloride)", "type": "chlorination of a saturated carbon", "reaction_enthalpy_ev": -1.418}
{"reaction": "CC(=O)NC(C)O + ClCl (chlorine) = CC(=O)NC(O)CCl + Cl (hydrogen chloride)", "type": "chlorination of a saturated carbon", "reaction_enthalpy_ev": -1.172}
{"reaction": "NC(=O)CNc1ccccc1 + C (methane) = CCNc1ccccc1 + NC=O (formamide)", "type": "exchange of groups with methane", "reaction_enthalpy_ev": 0.424}
{"reaction": "NC(=O)CNc1ccccc1 + ClCl (chlorine) = NC(=O)CNc1cccc(Cl)c1 + Cl (hydrogen chloride)", "type": "chlorination of the aromatic ring", "reaction_enthalpy_ev": -1.281}
{"reaction": "NC(=O)CNc1ccccc1 + O[N+](=O)[O-] (nitric acid) = NC(=O)CNc1cccc([N+](=O)[O-])c1 + O (water)", "type": "nitration of the aromatic ring with nitric acid", "reaction_enthalpy_ev": -1.329}
{"reaction": "NC(=O)CNc1ccccc1 + C (methane) = CC(N)=O (acetamide) + CNc1ccccc1", "type": "exchange of groups with methane", "reaction_enthalpy_ev": 0.248}
{"reaction": "CC=CC(=O)COC(C)=O + C (methane) = CC=CC(C)=O + COC(C)=O (methyl acetate)", "type": "exchange of groups with methane", "reaction_enthalpy_ev": 0.104}
{"reaction": "CC=CC(=O)COC(C)=O + CN (methylamine) = CC=CC(COC(C)=O)=NC + O (water)", "type": "imine formation with methylamine", "reaction_enthalpy_ev": 0.026}
{"reaction": "CC=CC(=O)COC(C)=O + ClCl (chlorine) = CC(=O)OCC(=O)C=CCCl + Cl (hydrogen chloride)", "type": "chlorination of a saturated carbon", "reaction_enthalpy_ev": -1.141}
{"reaction": "CC=CC(=O)COC(C)=O + O (water) = CCC(O)C(=O)COC(C)=O", "type": "addition of water to the C=C bond", "reaction_enthalpy_ev": -0.404}
{"reaction": "CC(C)(C)c1ccc(C(N)=O)s1 + ClCl (chlorine) = CC(C)(C)c1cc(Cl)c(C(N)=O)s1 + Cl (hydrogen chloride)", "type": "chlorination of the aromatic ring", "reaction_enthalpy_ev": -1.248}
{"reaction": "CC(C)(C)c1ccc(C(N)=O)s1 + C (methane) = Cc1ccc(C(C)(C)C)s1 + NC=O (formamide)", "type": "exchange of groups with methane", "reaction_enthalpy_ev": 0.374}
{"reaction": "CC(C)(C)c1ccc(C(N)=O)s1 + O[N+](=O)[O-] (nitric acid) = CC(C)(C)c1sc(C(N)=O)cc1[N+](=O)[O-] + O (water)", "type": "nitration of the aromatic ring with nitric acid", "reaction_enthalpy_ev": -1.093}
{"reaction": "CC(C)(C)c1ccc(C(N)=O)s1 + C (methane) = CC(C)C (isobutane) + Cc1ccc(C(N)=O)s1", "type": "exchange of groups with methane", "reaction_enthalpy_ev": 0.202}
{"reaction": "NC(=O)C1CC(C(=O)O)C(=O)O1 + CN (methylamine) = CNC(=O)C1CC(C(N)=O)OC1=O + O (water)", "type": "condensation of the acid with methylamine", "reaction_enthalpy_ev": -0.455}
{"reaction": "NC(=O)C1CC(C(=O)O)C(=O)O1 + C (methane) = CC1CC(C(=O)O)C(=O)O1 + NC=O (formamide)", "type": "exchange of groups with methane", "reaction_enthalpy_ev": 0.235}
{"reaction": "NC(=O)C1CC(C(=O)O)C(=O)O1 + O (water) = N (ammonia) + O=C(O)C1CC(C(=O)O)C(=O)O1", "type": "hydrolysis of the C(=O)-N bond", "reaction_enthalpy_ev": 0.177}
{"reaction": "NC(=O)C1CC(C(=O)O)C(=O)O1 + CO (methanol) = COC(=O)C1CC(C(N)=O)OC1=O + O (water)", "type": "esterification with methanol", "reaction_enthalpy_ev": -0.240}
{"reaction": "COC1COC(OC(C)=O)C1 + C (methane) = CC (ethane) + COC1COC(OC=O)C1", "type": "exchange of groups with methane", "reaction_enthalpy_ev": 0.443}
{"reaction": "COC1COC(OC(C)=O)C1 + ClCl (chlorine) = COC1COC(Cl)(OC(C)=O)C1 + Cl (hydrogen chloride)", "type": "chlorination of a saturated carbon", "reaction_enthalpy_ev": -1.272}
{"reaction": "COC1COC(OC(C)=O)C1 + ClCl (chlorine) = COC1CC(OC(C)=O)OC1Cl + Cl (hydrogen chloride)", "type": "chlorination of a saturated carbon", "reaction_enthalpy_ev": -1.376}
{"reaction": "COC1COC(OC(C)=O)C1 + O (water) = CC(=O)O (acetic acid) + COC1COC(O)C1", "type": "hydrolysis of the C(=O)-O bond", "reaction_enthalpy_ev": -0.006}